Heats of reaction (computed, gas phase, 298.15 K, ±3 kJ/mol)

reaction,ΔH (kJ/mol),ΔG (kJ/mol)
CC(C)c1coc(O)n1 + ClCl = CC(CCl)c1coc(O)n1 + Cl,-120.1,-117.7
CC(C)c1coc(O)n1 + ClCl = CC(C)c1nc(O)oc1Cl + Cl,-107.1,-105.1
CC(C)c1coc(O)n1 + C = CC + CCc1coc(O)n1,17.5,13.2
CC(C)c1coc(O)n1 + O[N+](=O)[O-] = CC(C)c1nc(O)oc1[N+](=O)[O-] + O,-101.7,-95.4
CC(C)c1coc(O)n1 + ClCl = CC(C)(Cl)c1coc(O)n1 + Cl,-133.6,-129.3